Heats of reaction (calculated, isolated molecules, 298.15 K, machine-learned potential, ±0.7 kcal/mol)

reaction: type | ΔH (kcal/mol)
CC(C#N)CCO + methane (C) ⇌ CC(C)C#N + ethanol (CCO): exchange of groups with methane | 3.6
CC(C#N)CCO + water (O) ⇌ CC(CCO)C(N)=O: addition of water to the C≡N bond | -17.7
CC(C#N)CCO ⇌ CC(C#N)CC=O + hydrogen ([H][H]): loss of hydrogen from the alcohol | 18.4
CC(C#N)CCO ⇌ C=CC(C)C#N + water (O): loss of water | 10.4
CC(C#N)CCO + chlorine (ClCl) ⇌ CC(C#N)CC(O)Cl + hydrogen chloride (Cl): chlorination of a saturated carbon | -33.7
CC(C#N)CCO + chlorine (ClCl) ⇌ CC(C#N)C(Cl)CO + hydrogen chloride (Cl): chlorination of a saturated carbon | -28.8
CC(C#N)CCO + methane (C) ⇌ acetonitrile (CC#N) + 1-butanol (CCCCO): exchange of groups with methane | 4.4
CCC1CC(F)CO1 + chlorine (ClCl) ⇌ CCC1(Cl)CC(F)CO1 + hydrogen chloride (Cl): chlorination of a saturated carbon | -35.2
CCC1CC(F)CO1 + chlorine (ClCl) ⇌ CCC1CC(F)(Cl)CO1 + hydrogen chloride (Cl): chlorination of a saturated carbon | -30.4
CCC1CC(F)CO1 + methane (C) ⇌ ethane (CC) + CC1CC(F)CO1: exchange of groups with methane | 2.7
c1nnc2c(n1)SC1CCNC1C2 + chlorine (ClCl) ⇌ ClC12Cc3nncnc3SC1CCN2 + hydrogen chloride (Cl): chlorination of a saturated carbon | -35.0
c1nnc2c(n1)SC1CCNC1C2 + hydrogen peroxide (OO) ⇌ O=S1c2ncnnc2CC2NCCC21 + water (O): oxidation of the sulfur atom with hydrogen peroxide | -43.5
c1nnc2c(n1)SC1CCNC1C2 + nitric acid (O[N+](=O)[O-]) ⇌ O=[N+]([O-])c1nnc2c(n1)SC1CCNC1C2 + water (O): nitration of the aromatic ring with nitric acid | -22.7
c1nnc2c(n1)SC1CCNC1C2 + chlorine (ClCl) ⇌ Clc1nnc2c(n1)SC1CCNC1C2 + hydrogen chloride (Cl): chlorination of the aromatic ring | -28.7
c1nnc2c(n1)SC1CCNC1C2 + chlorine (ClCl) ⇌ ClC1CC2Sc3ncnnc3CC2N1 + hydrogen chloride (Cl): chlorination of a saturated carbon | -36.2
O=C1CCC(S)CC1[N+](=O)[O-] + chlorine (ClCl) ⇌ O=C1CCC(S)(Cl)CC1[N+](=O)[O-] + hydrogen chloride (Cl): chlorination of a saturated carbon | -29.4
O=C1CCC(S)CC1[N+](=O)[O-] + 3 hydrogen ([H][H]) ⇌ NC1CC(S)CCC1=O + 2 water (O): reduction of the nitro group with hydrogen | -108.4
O=C1CCC(S)CC1[N+](=O)[O-] + methylamine (CN) ⇌ CN=C1CCC(S)CC1[N+](=O)[O-] + water (O): imine formation with methylamine | -3.6
O=C1CCC(S)CC1[N+](=O)[O-] + water (O) ⇌ O=[N+]([O-])C1CC(S)CCC1(O)O: hydration of the carbonyl group | -11.9
O=C1CCC(S)CC1[N+](=O)[O-] + hydrogen ([H][H]) ⇌ O=[N+]([O-])C1CC(S)CCC1O: hydrogenation of the C=O bond | -21.3
O=C1CCC(S)CC1[N+](=O)[O-] + methanol (CO) ⇌ COC1(O)CCC(S)CC1[N+](=O)[O-]: addition of methanol to the carbonyl group | -16.0
O=C1CCC(S)CC1[N+](=O)[O-] + hydrogen cyanide (C#N) ⇌ N#CC1(O)CCC(S)CC1[N+](=O)[O-]: addition of hydrogen cyanide to the carbonyl group | -15.1
O=C1CCC(S)CC1[N+](=O)[O-] + hydroxylamine (NO) ⇌ O=[N+]([O-])C1CC(S)CCC1=NO + water (O): oxime formation | -13.7
CC(=O)NC1CC(C(C)C)OC1=O + methane (C) ⇌ CC(=O)NC1CC(C)OC1=O + propane (CCC): exchange of groups with methane | 4.6
CC(=O)NC1CC(C(C)C)OC1=O + water (O) ⇌ acetic acid (CC(=O)O) + CC(C)C1CC(N)C(=O)O1: hydrolysis of the C(=O)-N bond | 5.9
CC(=O)NC1CC(C(C)C)OC1=O + chlorine (ClCl) ⇌ CC(=O)NC1(Cl)CC(C(C)C)OC1=O + hydrogen chloride (Cl): chlorination of a saturated carbon | -29.1
CC(=O)NC1CC(C(C)C)OC1=O + chlorine (ClCl) ⇌ CC(=O)NC1C(=O)OC(C(C)C)C1Cl + hydrogen chloride (Cl): chlorination of a saturated carbon | -28.5
CN(CC(N)=O)C(=O)CCO + methane (C) ⇌ CC(=O)N(C)CC(N)=O + ethanol (CCO): exchange of groups with methane | 5.1
CN(CC(N)=O)C(=O)CCO + chlorine (ClCl) ⇌ NC(=O)CN(CCl)C(=O)CCO + hydrogen chloride (Cl): chlorination of a saturated carbon | -29.3
CN(CC(N)=O)C(=O)CCO ⇌ CN(CC(N)=O)C(=O)CC=O + hydrogen ([H][H]): loss of hydrogen from the alcohol | 21.2
CN(CC(N)=O)C(=O)CCO + water (O) ⇌ CN(CC(=O)O)C(=O)CCO + ammonia (N): hydrolysis of the C(=O)-N bond | 2.8
CN(CC(N)=O)C(=O)CCO ⇌ C=CC(=O)N(C)CC(N)=O + water (O): loss of water | 11.7
CN(CC(N)=O)C(=O)CCO + chlorine (ClCl) ⇌ CN(CC(N)=O)C(=O)CC(O)Cl + hydrogen chloride (Cl): chlorination of a saturated carbon | -34.3
CN(CC(N)=O)C(=O)CCO + water (O) ⇌ CNCC(N)=O + O=C(O)CCO: hydrolysis of the C(=O)-N bond | 6.5
CN(CC(N)=O)C(=O)CCO + methane (C) ⇌ 1-propanol (CCCO) + CN(C=O)CC(N)=O: exchange of groups with methane | 9.7